Calculated positions (Å), molecules relaxed and distorted. Atoms in the order of the SMILES, hydrogens last

**C=C(C)[C@H]1N[C@@H]1C(=O)O**

4708 meV higher:
{"atoms": ["C", "C", "C", "C", "N", "C", "C", "O", "O", "H", "H", "H", "H", "H", "H", "H", "H", "H"],
 "positions": [[1.744, 1.441, 0.678], [0.744, 1.089, -0.085], [-0.222, 2.311, -0.607], [0.465, -0.205, -0.485], [1.123, -1.211, 0.308], [-0.247, -1.129, 0.632], [-1.296, -2.095, 0.056], [-1.13, -2.881, -0.726], [-2.579, -2.063, 0.783], [2.44, 0.811, 0.975], [1.967, 2.537, 1.001], [-0.175, 2.06, -1.664], [-1.2, 2.074, -0.436], [0.243, 3.093, -0.488], [0.212, -0.383, -1.427], [1.145, -2.156, -0.248], [-0.522, -0.581, 1.711], [-3.017, -2.461, 0.265]]}

Relaxed:
{"atoms": ["C", "C", "C", "C", "N", "C", "C", "O", "O", "H", "H", "H", "H", "H", "H", "H", "H", "H"],
 "positions": [[1.829, 1.47, 0.662], [0.783, 1.161, -0.105], [-0.118, 2.182, -0.732], [0.421, -0.251, -0.387], [1.09, -1.303, 0.356], [-0.327, -1.056, 0.635], [-1.291, -2.045, 0.103], [-1.055, -2.811, -0.798], [-2.476, -1.991, 0.734], [2.445, 0.692, 1.089], [2.075, 2.501, 0.872], [-0.132, 2.072, -1.818], [-1.145, 2.056, -0.384], [0.208, 3.192, -0.492], [0.147, -0.477, -1.413], [1.142, -2.132, -0.23], [-0.553, -0.608, 1.591], [-3.039, -2.656, 0.318]]}

**C/N=C(/CCO)C[Si](C)(C)C**

Relaxed:
{"atoms": ["C", "N", "C", "C", "C", "O", "C", "Si", "C", "C", "C", "H", "H", "H", "H", "H", "H", "H", "H", "H", "H", "H", "H", "H", "H", "H", "H", "H", "H", "H"],
 "positions": [[1.365, 2.271, 0.81], [0.491, 2.057, -0.333], [-0.431, 1.175, -0.254], [-1.37, 1.017, -1.426], [-0.868, 1.639, -2.717], [-0.744, 3.042, -2.631], [-0.692, 0.281, 0.921], [0.121, -1.43, 0.831], [-0.462, -2.354, -0.684], [-0.397, -2.356, 2.367], [1.981, -1.288, 0.765], [1.858, 1.355, 1.137], [2.13, 2.992, 0.536], [0.807, 2.676, 1.657], [-1.571, -0.046, -1.583], [-2.325, 1.475, -1.148], [-1.577, 1.434, -3.519], [0.088, 1.18, -2.991], [-0.13, 3.174, -1.895], [-1.767, 0.097, 0.995], [-0.376, 0.75, 1.855], [-1.551, -2.407, -0.735], [-0.081, -3.376, -0.66], [-0.102, -1.892, -1.603], [-0.089, -1.829, 3.271], [0.055, -3.348, 2.39], [-1.48, -2.482, 2.405], [2.391, -0.857, 1.678], [2.304, -0.673, -0.077], [2.424, -2.278, 0.64]]}

6357 meV higher:
{"atoms": ["C", "N", "C", "C", "C", "O", "C", "Si", "C", "C", "C", "H", "H", "H", "H", "H", "H", "H", "H", "H", "H", "H", "H", "H", "H", "H", "H", "H", "H", "H"],
 "positions": [[1.281, 2.379, 0.837], [0.513, 2.079, -0.205], [-0.393, 1.181, -0.14], [-1.397, 1.046, -1.443], [-1.0, 1.565, -2.678], [-0.731, 3.058, -2.611], [-0.756, 0.279, 1.003], [0.133, -1.37, 0.794], [-0.524, -2.518, -0.749], [-0.377, -2.252, 2.268], [1.977, -1.244, 0.73], [1.858, 1.305, 1.214], [2.089, 2.993, 0.628], [0.848, 2.752, 1.688], [-1.615, -0.143, -1.605], [-2.353, 1.495, -1.213], [-1.497, 1.393, -3.448], [0.043, 1.121, -3.064], [-0.08, 3.082, -1.865], [-1.728, 0.131, 0.856], [-0.341, 0.817, 1.857], [-1.407, -2.462, -0.758], [-0.034, -3.391, -0.654], [-0.173, -1.855, -1.464], [-0.219, -1.868, 3.355], [0.028, -3.348, 2.401], [-1.683, -2.429, 2.392], [2.381, -0.792, 1.785], [2.346, -0.605, -0.249], [2.486, -2.383, 0.646]]}

**O=C(O)/C=C\C(=O)OCc1ccc(F)cc1**

384 meV higher:
{"atoms": ["O", "C", "O", "C", "C", "C", "O", "O", "C", "C", "C", "C", "C", "F", "C", "C", "H", "H", "H", "H", "H", "H", "H", "H", "H"],
 "positions": [[-2.003, 5.012, -0.89], [-1.736, 3.935, -0.421], [-0.913, 3.805, 0.609], [-2.373, 2.724, -1.041], [-2.281, 1.407, -0.801], [-1.469, 0.714, 0.22], [-0.754, 1.233, 1.057], [-1.623, -0.602, 0.115], [-0.838, -1.412, 1.031], [0.557, -1.609, 0.525], [1.616, -0.859, 1.033], [2.908, -1.043, 0.557], [3.116, -1.982, -0.437], [4.36, -2.167, -0.901], [2.089, -2.742, -0.968], [0.806, -2.549, -0.475], [-0.801, 2.862, 0.856], [-3.028, 3.024, -1.847], [-2.858, 0.738, -1.423], [-0.847, -0.939, 2.009], [-1.382, -2.351, 1.067], [1.426, -0.121, 1.799], [3.742, -0.474, 0.939], [2.275, -3.379, -1.647], [-0.012, -3.136, -0.873]]}

Relaxed:
{"atoms": ["O", "C", "O", "C", "C", "C", "O", "O", "C", "C", "C", "C", "C", "F", "C", "C", "H", "H", "H", "H", "H", "H", "H", "H", "H"],
 "positions": [[-2.003, 5.012, -0.89], [-1.736, 3.935, -0.421], [-0.913, 3.805, 0.609], [-2.373, 2.724, -1.041], [-2.281, 1.407, -0.801], [-1.469, 0.714, 0.22], [-0.754, 1.233, 1.057], [-1.623, -0.602, 0.115], [-0.838, -1.412, 1.031], [0.557, -1.609, 0.525], [1.616, -0.859, 1.033], [2.908, -1.043, 0.557], [3.116, -1.982, -0.437], [4.36, -2.167, -0.901], [2.089, -2.742, -0.968], [0.806, -2.549, -0.475], [-0.801, 2.862, 0.856], [-3.028, 3.024, -1.847], [-2.858, 0.738, -1.423], [-0.847, -0.939, 2.009], [-1.382, -2.351, 1.067], [1.426, -0.121, 1.799], [3.742, -0.474, 0.939], [2.3, -3.466, -1.74], [-0.012, -3.136, -0.873]]}

**C=CCCOCOCC(F)(F)F**

Relaxed:
{"atoms": ["C", "C", "C", "C", "O", "C", "O", "C", "C", "F", "F", "F", "H", "H", "H", "H", "H", "H", "H", "H", "H", "H", "H"],
 "positions": [[-3.512, 1.92, -1.184], [-3.171, 0.644, -1.018], [-2.294, 0.146, 0.087], [-1.004, -0.44, -0.45], [-0.235, -0.891, 0.659], [0.918, -1.572, 0.29], [1.85, -0.746, -0.379], [2.38, 0.276, 0.424], [3.713, -0.129, 1.015], [4.198, 0.868, 1.766], [4.615, -0.406, 0.076], [3.606, -1.209, 1.798], [-3.169, 2.683, -0.496], [-4.145, 2.235, -2.001], [-3.534, -0.095, -1.725], [-2.056, 0.961, 0.772], [-2.807, -0.628, 0.662], [-1.206, -1.284, -1.118], [-0.448, 0.311, -1.015], [0.702, -2.37, -0.422], [1.34, -1.973, 1.21], [2.553, 1.151, -0.2], [1.71, 0.548, 1.24]]}

1218 meV higher:
{"atoms": ["C", "C", "C", "C", "O", "C", "O", "C", "C", "F", "F", "F", "H", "H", "H", "H", "H", "H", "H", "H", "H", "H", "H"],
 "positions": [[-3.529, 1.941, -1.242], [-3.206, 0.628, -1.067], [-2.307, 0.107, 0.126], [-0.996, -0.469, -0.487], [-0.21, -0.913, 0.699], [1.003, -1.586, 0.278], [1.833, -0.77, -0.378], [2.361, 0.275, 0.418], [3.721, -0.087, 1.046], [4.177, 0.974, 1.791], [4.555, -0.39, 0.069], [3.603, -1.192, 1.765], [-3.176, 2.745, -0.478], [-4.145, 2.279, -1.976], [-3.591, -0.016, -1.82], [-1.982, 0.994, 0.773], [-2.847, -0.586, 0.655], [-1.224, -1.289, -1.101], [-0.468, 0.259, -0.968], [0.648, -2.391, -0.471], [1.259, -1.982, 1.256], [2.532, 1.126, -0.191], [1.681, 0.529, 1.226]]}

**COCC[C@H](Br)C(C)=O**

2973 meV higher:
{"atoms": ["C", "O", "C", "C", "C", "Br", "C", "C", "O", "H", "H", "H", "H", "H", "H", "H", "H", "H", "H", "H"],
 "positions": [[1.784, -2.045, -0.693], [1.548, -0.78, -0.496], [1.075, -0.712, 0.927], [0.666, 0.823, 1.198], [-0.189, 1.282, 0.19], [-0.449, 3.214, 0.626], [-1.594, 0.641, 0.142], [-2.33, 0.938, -1.197], [-2.072, 0.078, 1.093], [2.373, -2.539, -0.229], [2.151, -1.932, -1.844], [1.025, -2.76, -0.719], [1.725, -0.998, 1.714], [0.202, -1.324, 1.008], [0.136, 0.755, 2.198], [1.583, 1.235, 1.407], [0.209, 1.403, -0.805], [-1.83, 0.303, -1.984], [-3.35, 0.626, -1.152], [-2.378, 1.966, -1.595]]}

Relaxed:
{"atoms": ["C", "O", "C", "C", "C", "Br", "C", "C", "O", "H", "H", "H", "H", "H", "H", "H", "H", "H", "H", "H"],
 "positions": [[1.804, -2.116, -0.768], [1.465, -0.794, -0.413], [0.975, -0.727, 0.912], [0.67, 0.722, 1.24], [-0.231, 1.349, 0.197], [-0.545, 3.233, 0.636], [-1.614, 0.72, 0.106], [-2.37, 0.951, -1.173], [-2.049, 0.052, 1.016], [2.591, -2.507, -0.117], [2.164, -2.096, -1.792], [0.934, -2.776, -0.702], [1.725, -1.111, 1.611], [0.075, -1.342, 1.01], [0.187, 0.772, 2.215], [1.597, 1.291, 1.283], [0.241, 1.372, -0.78], [-1.877, 0.396, -1.972], [-3.392, 0.603, -1.067], [-2.351, 2.005, -1.444]]}

**CC(=O)/C(O)=C/C(=O)CCN**

380 meV higher:
{"atoms": ["C", "C", "O", "C", "O", "C", "C", "O", "C", "C", "N", "H", "H", "H", "H", "H", "H", "H", "H", "H", "H", "H"],
 "positions": [[-2.972, 2.981, -0.654], [-1.678, 2.597, 0.059], [-1.122, 3.305, 0.85], [-1.111, 1.208, -0.273], [-1.801, 0.5, -1.165], [0.085, 0.801, 0.267], [0.591, -0.463, -0.063], [0.045, -1.258, -0.836], [1.943, -0.868, 0.583], [2.391, -2.273, 0.264], [1.417, -3.258, 0.846], [-3.696, 2.169, -0.447], [-2.846, 2.948, -1.706], [-3.257, 3.914, -0.314], [-1.306, -0.331, -1.296], [0.562, 1.494, 0.994], [2.686, -0.158, 0.226], [1.82, -0.76, 1.639], [3.294, -2.443, 0.732], [2.478, -2.431, -0.796], [1.798, -4.223, 0.783], [0.566, -3.247, 0.329]]}

Relaxed:
{"atoms": ["C", "C", "O", "C", "O", "C", "C", "O", "C", "C", "N", "H", "H", "H", "H", "H", "H", "H", "H", "H", "H", "H"],
 "positions": [[-2.955, 2.934, -0.65], [-1.676, 2.57, 0.042], [-1.112, 3.298, 0.828], [-1.085, 1.222, -0.285], [-1.794, 0.505, -1.153], [0.078, 0.808, 0.274], [0.63, -0.494, -0.057], [0.052, -1.25, -0.848], [1.932, -0.89, 0.584], [2.356, -2.311, 0.263], [1.418, -3.258, 0.856], [-3.721, 2.189, -0.437], [-2.805, 2.926, -1.73], [-3.272, 3.915, -0.316], [-1.291, -0.34, -1.268], [0.576, 1.465, 0.969], [2.687, -0.171, 0.254], [1.829, -0.764, 1.664], [3.339, -2.484, 0.702], [2.456, -2.419, -0.821], [1.793, -4.195, 0.814], [0.563, -3.26, 0.316]]}